Relaxed molecules: calculated positions (Å); atoms in the order of the SMILES, hydrogens last

O[C@H]1N[C@@H]1c1cccs1

Bonds of each atom but hydrogen, with their lengths:
O1: C2 1.385, H10 0.961
C2: O1 1.385, N3 1.443, C4 1.478, H11 1.081
N3: C2 1.443, C4 1.494, H12 1.014
C4: C2 1.478, N3 1.494, C5 1.476, H13 1.082
C5: C4 1.476, C6 1.369, S9 1.724
C6: C5 1.369, C7 1.422, H14 1.079
C7: C6 1.422, C8 1.366, H15 1.078
C8: C7 1.366, S9 1.711, H16 1.077
S9: C5 1.724, C8 1.711

Angles: O1–C2–N3 116°, O1–C2–C4 122°, N3–C2–C4 61°, C2–N3–C4 60°, C2–C4–N3 58°, C2–C4–C5 120°, N3–C4–C5 119°, C4–C5–C6 129°, C4–C5–S9 121°, C6–C5–S9 111°, C5–C6–C7 113°, C6–C7–C8 112°, C7–C8–S9 112°, C5–S9–C8 92°

| atom | x (Å) | y (Å) | z (Å) |
| --- | --- | --- | --- |
| O1 | 2.296 | 0.287 | -2.372 |
| C2 | 1.594 | -0.160 | -1.265 |
| N3 | 2.198 | 0.104 | 0.019 |
| C4 | 0.911 | 0.771 | -0.342 |
| C5 | -0.332 | 0.359 | 0.338 |
| C6 | -1.343 | -0.431 | -0.138 |
| C7 | -2.388 | -0.627 | 0.807 |
| C8 | -2.150 | 0.022 | 1.985 |
| S9 | -0.663 | 0.867 | 1.952 |
| H10 | 3.048 | 0.779 | -2.032 |
| H11 | 1.144 | -1.127 | -1.443 |
| H12 | 2.024 | -0.656 | 0.667 |
| H13 | 1.041 | 1.829 | -0.528 |
| H14 | -1.341 | -0.847 | -1.134 |
| H15 | -3.272 | -1.216 | 0.621 |
| H16 | -2.768 | 0.047 | 2.867 |

C=C(/C=C/O)Oc1ccccc1

Bonds of each atom but hydrogen, with their lengths:
C1: C2 1.341, H13 1.077, H14 1.079
C2: C1 1.341, C3 1.455, O6 1.372
C3: C2 1.455, C4 1.338, H15 1.082
C4: C3 1.338, O5 1.356, H16 1.078
O5: C4 1.356, H17 0.961
O6: C2 1.372, C7 1.381
C7: O6 1.381, C8 1.387, C12 1.386
C8: C7 1.387, C9 1.389, H18 1.081
C9: C8 1.389, C10 1.391, H19 1.080
C10: C9 1.391, C11 1.391, H20 1.080
C11: C10 1.391, C12 1.392, H21 1.081
C12: C7 1.386, C11 1.392, H22 1.081

Angles: C1–C2–C3 123°, C1–C2–O6 124°, C3–C2–O6 112°, C2–C3–C4 123°, C3–C4–O5 125°, C2–O6–C7 117°, O6–C7–C8 119°, O6–C7–C12 119°, C8–C7–C12 121°, C7–C8–C9 119°, C8–C9–C10 120°, C9–C10–C11 120°, C10–C11–C12 120°, C7–C12–C11 119°

| atom | x (Å) | y (Å) | z (Å) |
| --- | --- | --- | --- |
| C1 | 1.095 | 1.674 | -0.138 |
| C2 | 1.377 | 0.436 | 0.292 |
| C3 | 2.687 | 0.036 | 0.783 |
| C4 | 2.961 | -1.201 | 1.212 |
| O5 | 4.162 | -1.624 | 1.678 |
| O6 | 0.474 | -0.597 | 0.327 |
| C7 | -0.801 | -0.334 | -0.134 |
| C8 | -1.091 | -0.512 | -1.479 |
| C9 | -2.389 | -0.300 | -1.927 |
| C10 | -3.384 | 0.088 | -1.035 |
| C11 | -3.079 | 0.261 | 0.311 |
| C12 | -1.781 | 0.051 | 0.768 |
| H13 | 0.119 | 1.953 | -0.497 |
| H14 | 1.877 | 2.417 | -0.122 |
| H15 | 3.452 | 0.801 | 0.784 |
| H16 | 2.222 | -1.986 | 1.226 |
| H17 | 4.787 | -0.895 | 1.646 |
| H18 | -0.302 | -0.813 | -2.154 |
| H19 | -2.624 | -0.439 | -2.972 |
| H20 | -4.393 | 0.249 | -1.386 |
| H21 | -3.849 | 0.557 | 1.009 |
| H22 | -1.520 | 0.179 | 1.809 |

N#C/C=C(\O)CC(=O)O

Bonds of each atom but hydrogen, with their lengths:
N1: C2 1.159
C2: N1 1.159, C3 1.423
C3: C2 1.423, C4 1.343, H10 1.078
C4: C3 1.343, O5 1.339, C6 1.504
O5: C4 1.339, H11 0.971
C6: C4 1.504, C7 1.505, H12 1.095, H13 1.085
C7: C6 1.505, O8 1.209, O9 1.333
O8: C7 1.209
O9: C7 1.333, H14 0.967

Angles: N1–C2–C3 178°, C2–C3–C4 122°, C3–C4–O5 121°, C3–C4–C6 121°, O5–C4–C6 118°, C4–C6–C7 113°, C6–C7–O8 124°, C6–C7–O9 113°, O8–C7–O9 123°

| atom | x (Å) | y (Å) | z (Å) |
| --- | --- | --- | --- |
| N1 | -2.823 | -2.280 | -2.034 |
| C2 | -2.085 | -1.438 | -1.735 |
| C3 | -1.178 | -0.391 | -1.410 |
| C4 | -0.664 | -0.250 | -0.177 |
| O5 | -1.005 | -1.083 | 0.814 |
| C6 | 0.249 | 0.898 | 0.157 |
| C7 | 1.410 | 0.494 | 1.025 |
| O8 | 1.346 | -0.332 | 1.906 |
| O9 | 2.521 | 1.177 | 0.750 |
| H10 | -0.920 | 0.312 | -2.185 |
| H11 | -0.339 | -1.012 | 1.517 |
| H12 | -0.314 | 1.633 | 0.741 |
| H13 | 0.603 | 1.389 | -0.744 |
| H14 | 3.198 | 0.882 | 1.375 |

N#CC=C=CCc1ccccc1

Bonds of each atom but hydrogen, with their lengths:
N1: C2 1.159
C2: N1 1.159, C3 1.432
C3: C2 1.432, C4 1.313, H13 1.081
C4: C3 1.313, C5 1.304
C5: C4 1.304, C6 1.513, H14 1.084
C6: C5 1.513, C7 1.502, H15 1.093, H16 1.092
C7: C6 1.502, C8 1.395, C12 1.391
C8: C7 1.395, C9 1.388, H17 1.083
C9: C8 1.388, C10 1.392, H18 1.081
C10: C9 1.392, C11 1.390, H19 1.081
C11: C10 1.390, C12 1.392, H20 1.081
C12: C7 1.391, C11 1.392, H21 1.082

Angles: N1–C2–C3 179°, C2–C3–C4 121°, C3–C4–C5 178°, C4–C5–C6 124°, C5–C6–C7 113°, C6–C7–C8 120°, C6–C7–C12 121°, C8–C7–C12 119°, C7–C8–C9 121°, C8–C9–C10 120°, C9–C10–C11 120°, C10–C11–C12 120°, C7–C12–C11 121°

| atom | x (Å) | y (Å) | z (Å) |
| --- | --- | --- | --- |
| N1 | 3.156 | -2.354 | 1.395 |
| C2 | 2.160 | -1.868 | 1.734 |
| C3 | 0.945 | -1.249 | 2.170 |
| C4 | -0.198 | -1.498 | 1.573 |
| C5 | -1.320 | -1.721 | 0.947 |
| C6 | -1.788 | -0.916 | -0.245 |
| C7 | -0.831 | 0.178 | -0.624 |
| C8 | 0.336 | -0.122 | -1.327 |
| C9 | 1.255 | 0.873 | -1.630 |
| C10 | 1.017 | 2.186 | -1.234 |
| C11 | -0.145 | 2.495 | -0.537 |
| C12 | -1.062 | 1.493 | -0.232 |
| H13 | 1.009 | -0.559 | 3.000 |
| H14 | -1.951 | -2.535 | 1.286 |
| H15 | -1.931 | -1.605 | -1.082 |
| H16 | -2.770 | -0.497 | -0.014 |
| H17 | 0.530 | -1.144 | -1.629 |
| H18 | 2.158 | 0.626 | -2.170 |
| H19 | 1.732 | 2.962 | -1.469 |
| H20 | -0.337 | 3.513 | -0.227 |
| H21 | -1.963 | 1.736 | 0.315 |